Conformers of C=C(C)C(=C)CO/C=C\c1ccc([N+](=O)[O-])cc1, computed (isolated molecules, atoms numbered as in the SMILES, hydrogens last, machine-learned potential, ±0.4 kJ/mol)

| conformer | shape | ΔE (kJ/mol) |
| --- | --- | --- |
| 1 | C1-C2-C4-C5 -179°; C2-C4-C6-O7 63°; C4-C6-O7-C8 69°; C6-O7-C8-C9 -170°; C8-C9-C10-C11 178° | 0.00 |
| 2 | C1-C2-C4-C5 -180°; C2-C4-C6-O7 62°; C4-C6-O7-C8 66°; C6-O7-C8-C9 -174°; C8-C9-C10-C11 177° | 0.01 |
| 3 | C1-C2-C4-C5 -179°; C2-C4-C6-O7 63°; C4-C6-O7-C8 68°; C6-O7-C8-C9 -165°; C8-C9-C10-C11 -4° | 0.12 |
| 4 | C1-C2-C4-C5 180°; C2-C4-C6-O7 67°; C4-C6-O7-C8 180°; C6-O7-C8-C9 172°; C8-C9-C10-C11 -1° | 2.00 |
| 5 | C1-C2-C4-C5 180°; C2-C4-C6-O7 -178°; C4-C6-O7-C8 -165°; C6-O7-C8-C9 -176°; C8-C9-C10-C11 -169° | 4.03 |